## Bond lengths and angles, calculated (isolated molecules, atoms numbered as in the SMILES, hydrogens last)

### C=C[C@H]1CS[C@H](CCC[C@H]2CN[C@H]3CNCC[C@H]3C2)C1

bond	length (Å)
C1=C2	1.332
C2-C3	1.504
C3-C4	1.528
C4-S5	1.824
S5-C6	1.829
C6-C7	1.522
C7-C8	1.529
C8-C9	1.528
C9-C10	1.525
C10-C11	1.521
C11-N12	1.466
N12-C13	1.462
C13-C14	1.521
C14-N15	1.458
N15-C16	1.459
C16-C17	1.521
C17-C18	1.529
C18-C19	1.543
C6-C20	1.523
C20-C3	1.534
C19-C10	1.532
C18-C13	1.535
C1-H21	1.082
C1-H22	1.080
C2-H23	1.086
C3-H24	1.093
C4-H25	1.088
C4-H26	1.088
C6-H27	1.091
C7-H28	1.093
C7-H29	1.092
C8-H30	1.092
C8-H31	1.093
C9-H32	1.095
C9-H33	1.094
C10-H34	1.095
C11-H35	1.092
C11-H36	1.100
N12-H37	1.012
C13-H38	1.094
C14-H39	1.100
C14-H40	1.090
N15-H41	1.010
C16-H42	1.102
C16-H43	1.090
C17-H44	1.092
C17-H45	1.092
C18-H46	1.095
C19-H47	1.091
C19-H48	1.096
C20-H49	1.093
C20-H50	1.092

angle	value (degrees)
C1-C2-C3	126.6
C2-C3-C4	114.7
C2-C3-C20	110.0
C4-C3-C20	105.3
C3-C4-S5	107.0
C4-S5-C6	94.4
S5-C6-C7	110.7
S5-C6-C20	104.8
C7-C6-C20	114.5
C6-C7-C8	113.5
C7-C8-C9	114.7
C8-C9-C10	114.7
C9-C10-C11	110.6
C9-C10-C19	112.3

### C=C[C@H]1CS[C@H](Cc2ncncc2CO)CN[C@@H]1O

bond	length (Å)
C1=C2	1.332
C2-C3	1.500
C3-C4	1.529
C4-S5	1.812
S5-C6	1.819
C6-C7	1.536
C7-C8	1.501
C8:N9	1.336
N9:C10	1.334
C10:N11	1.329
N11:C12	1.335
C12:C13	1.387
C13-C14	1.503
C14-O15	1.421
C6-C16	1.521
C16-N17	1.462
N17-C18	1.465
C18-O19	1.412
C18-C3	1.540
C13:C8	1.402
C1-H20	1.082
C1-H21	1.080
C2-H22	1.086
C3-H23	1.092
C4-H24	1.090
C4-H25	1.089
C6-H26	1.094
C7-H27	1.089
C7-H28	1.090
C10-H29	1.082
C12-H30	1.085
C14-H31	1.093
C14-H32	1.088
O15-H33	0.960
C16-H34	1.090
C16-H35	1.094
N17-H36	1.009
C18-H37	1.089
O19-H38	0.966

angle	value (degrees)
C1-C2-C3	124.4
C2-C3-C4	108.0
C2-C3-C18	110.2
C4-C3-C18	114.2
C3-C4-S5	116.5
C4-S5-C6	99.2
S5-C6-C7	106.7
S5-C6-C16	113.4
C7-C6-C16	111.4
C6-C7-C8	111.7
C7-C8-N9	117.3
C7-C8-C13	121.8
N9-C8-C13	120.9
C8-N9-C10	117.1